## Electron affinities of radicals, computed (gas phase, 298.15 K, ±0.4 kcal/mol)

radical,anion,electron affinity (kcal/mol)
Nc1ccc(CO[O])cc1,Nc1ccc(CO[O-])cc1,32.3
NCCO[O],NCCO[O-],33.8
N#CCCO[O],N#CCCO[O-],44.8
N#Cc1ccc(CO[O])cc1,N#Cc1ccc(CO[O-])cc1,45.5
N#C[CH]COO,N#C[CH-]COO,46.9
[NH]c1ccc(COO)cc1,[NH-]c1ccc(COO)cc1,47.0
N#CCO[O],N#CCO[O-],47.5
NC(=O)CO[O],NC(=O)CO[O-],52.3
[NH]C(=O)COO,[NH-]C(=O)COO,81.9